Distorted molecules: calculated positions (Å), displacements from the relaxed shape (Å), forces (kcal/mol/Å, ±0.2) and work on the way back, half of force times distance (kcal/mol); atoms in the order of the SMILES, hydrogens last

C=C(C)CSSCC

{"atoms": ["C", "C", "C", "C", "S", "S", "C", "C", "H", "H", "H", "H", "H", "H", "H", "H", "H", "H", "H", "H"],
 "positions": [[-0.149, 0.813, 2.169], [-0.155, 1.327, 0.938], [-1.41, 1.515, 0.142], [1.125, 1.73, 0.28], [1.58, 0.687, -1.152], [1.958, -1.114, -0.301], [0.264, -1.891, -0.286], [-0.152, -2.22, -1.762], [0.774, 0.681, 2.717], [-1.067, 0.512, 2.656], [-1.347, 0.978, -0.806], [-1.559, 2.569, -0.097], [-2.282, 1.16, 0.688], [1.956, 1.718, 0.982], [1.046, 2.73, -0.155], [-0.36, -1.382, 0.23], [0.538, -2.896, 0.176], [-0.274, -1.282, -2.302], [0.547, -2.845, -2.316], [-1.119, -2.723, -1.731]],
 "displacements": [[0.0, 0.0, 0.0], [0.0, 0.0, 0.0], [0.0, 0.0, 0.0], [0.0, 0.0, 0.0], [0.0, 0.0, 0.0], [0.0, 0.0, 0.0], [-0.086, 0.07, 0.07], [0.0, 0.0, 0.0], [0.0, 0.0, 0.0], [0.0, 0.0, 0.0], [0.0, 0.0, 0.0], [0.0, 0.0, 0.0], [0.0, 0.0, 0.0], [0.0, 0.0, 0.0], [0.0, 0.0, 0.0], [0.0, 0.0, 0.0], [0.0, 0.0, 0.0], [0.0, 0.0, 0.0], [0.0, 0.0, 0.0], [0.0, 0.0, 0.0]],
 "forces": [[0.4, -0.6, 0.8], [-0.2, 0.5, -0.4], [-0.5, -0.6, 0.4], [1.2, 0.7, -0.8], [1.6, 1.9, -0.5], [-19.4, 1.5, 5.0], [136.9, -127.1, -108.2], [-11.6, 16.0, 24.6], [-0.3, 0.1, -0.2], [-0.2, 0.0, 0.0], [0.0, 0.1, -0.1], [0.0, 0.3, -0.2], [0.4, 0.1, -0.1], [0.2, -0.1, 0.2], [-0.1, -0.1, 0.1], [-95.0, 77.4, 77.6], [-15.0, 29.3, -2.0], [-0.9, -0.5, -2.7], [3.7, 1.3, 9.5], [-1.0, -0.3, -3.0]],
 "work": [[0.0], [0.0], [0.0], [0.0], [0.0], [0.0], [14.1], [0.0], [0.0], [0.0], [0.0], [0.0], [0.0], [0.0], [0.0], [0.0], [0.0], [0.0], [0.0], [0.0]]}

Sum of the work: 14.1 kcal/mol. Energy above the relaxed shape: 12.8 kcal/mol

COC(=O)[C@@H]1O[C@H]1c1ccc(Cl)cc1

{"atoms": ["C", "O", "C", "O", "C", "O", "C", "C", "C", "C", "C", "Cl", "C", "C", "H", "H", "H", "H", "H", "H", "H", "H", "H"],
 "positions": [[0.339, -2.669, -3.771], [0.357, -1.463, -2.973], [0.914, -1.685, -1.77], [1.387, -2.692, -1.387], [0.909, -0.423, -0.993], [1.927, -0.249, -0.041], [0.664, -0.528, 0.489], [-0.011, 0.56, 1.269], [-1.065, 0.231, 2.113], [-1.737, 1.224, 2.814], [-1.298, 2.581, 2.679], [-2.134, 3.813, 3.547], [-0.22, 2.917, 1.799], [0.449, 1.874, 1.118], [-0.151, -2.333, -4.747], [-0.265, -3.418, -3.28], [1.328, -3.007, -3.959], [0.576, 0.476, -1.472], [0.568, -1.506, 0.913], [-1.359, -0.73, 2.177], [-2.548, 1.035, 3.463], [0.08, 3.936, 1.714], [1.23, 2.128, 0.459]],
 "displacements": [[0.014, -0.014, 0.027], [-0.009, 0.02, -0.001], [-0.013, -0.008, 0.002], [0.012, 0.029, -0.002], [0.022, -0.008, -0.024], [-0.028, 0.003, 0.006], [-0.003, -0.004, 0.004], [-0.011, -0.001, 0.025], [-0.004, -0.026, 0.021], [-0.019, -0.037, 0.019], [-0.003, 0.006, 0.034], [-0.032, -0.019, 0.03], [0.009, 0.02, -0.014], [0.034, -0.012, 0.004], [0.001, 0.012, -0.027], [-0.017, 0.02, 0.028], [-0.006, 0.007, 0.026], [0.008, -0.005, 0.014], [0.007, 0.023, 0.036], [0.021, 0.04, -0.033], [-0.007, 0.003, 0.009], [-0.009, 0.012, -0.008], [-0.029, 0.011, -0.02]],
 "forces": [[-39.8, 33.8, -35.7], [2.7, -19.7, 0.0], [-4.3, 52.5, -14.7], [13.7, -46.9, 11.1], [-18.1, 1.3, 27.9], [20.8, -0.3, 0.0], [-10.4, 16.2, -3.0], [20.7, -0.7, -17.8], [16.3, 75.1, -5.5], [31.9, 43.6, -14.4], [15.5, -29.5, -25.1], [1.3, 1.5, -0.2], [-21.1, -38.8, 22.0], [-46.9, 13.4, 29.4], [15.9, -14.9, 31.7], [0.6, -4.5, 0.1], [17.9, -8.0, -0.8], [-2.5, 6.1, -7.5], [-0.8, -13.7, -0.4], [-21.8, -70.2, 7.1], [-16.0, -7.8, 12.0], [4.1, 11.6, -2.5], [20.3, -0.2, -13.9]],
 "work": [[1.0], [0.2], [0.2], [0.6], [0.5], [0.3], [0.0], [0.3], [1.1], [1.2], [0.5], [0.0], [0.6], [0.8], [0.5], [0.0], [0.1], [0.1], [0.2], [1.8], [-0.1], [-0.1], [0.2]]}

Sum of the work: 10.2 kcal/mol. Energy above the relaxed shape: 10.2 kcal/mol

Clc1ccc([C@@H](Cl)Cc2ccco2)cc1

{"atoms": ["Cl", "C", "C", "C", "C", "C", "Cl", "C", "C", "C", "C", "C", "O", "C", "C", "H", "H", "H", "H", "H", "H", "H", "H", "H", "H"],
 "positions": [[-2.09, 0.866, 4.081], [-1.293, 0.274, 2.601], [0.038, 0.415, 2.634], [0.629, -0.243, 1.399], [-0.018, -1.136, 0.962], [0.88, -1.596, -0.499], [0.568, -3.589, -0.462], [0.282, -1.07, -1.753], [0.494, 0.401, -1.814], [-0.495, 1.397, -1.897], [0.445, 2.49, -1.763], [1.7, 2.222, -1.839], [1.731, 0.711, -1.707], [-1.485, -1.367, 1.039], [-2.004, -0.835, 2.087], [0.508, 1.11, 3.148], [1.596, 0.279, 1.156], [1.775, -1.607, -0.48], [-0.858, -1.332, -1.845], [0.925, -1.653, -2.63], [-1.496, 1.271, -1.929], [0.224, 3.702, -1.799], [2.625, 2.711, -1.723], [-1.892, -2.263, 0.457], [-2.815, -0.97, 2.185]],
 "displacements": [[0.003, -0.044, -0.048], [-0.012, 0.148, -0.217], [0.002, -0.037, 0.096], [-0.051, -0.059, -0.083], [-0.035, -0.001, 0.251], [0.166, 0.129, -0.018], [0.09, -0.086, 0.107], [0.049, 0.04, 0.046], [0.044, 0.043, -0.004], [-0.108, -0.028, -0.075], [0.002, -0.102, -0.005], [-0.018, 0.08, -0.132], [-0.015, -0.069, 0.03], [-0.178, 0.083, 0.027], [-0.044, -0.01, 0.022], [-0.041, -0.08, 0.011], [-0.11, 0.208, -0.096], [-0.013, -0.026, -0.095], [-0.027, -0.024, 0.074], [0.162, -0.066, -0.006], [-0.036, -0.113, -0.066], [0.093, 0.081, -0.047], [-0.049, 0.082, -0.067], [-0.068, -0.062, 0.025], [0.169, 0.1, -0.121]],
 "forces": [[-8.2, 13.9, -3.0], [-21.6, -18.1, 113.2], [-32.9, -59.8, -136.8], [162.3, 272.5, 215.4], [-106.7, -222.0, -269.4], [-340.3, -68.7, 52.9], [8.2, 41.4, -7.6], [-13.0, -50.0, -56.1], [-102.5, -50.9, -7.3], [163.5, -15.7, 21.5], [-110.4, 159.6, -27.7], [51.1, -99.6, 28.5], [52.6, 86.1, -19.1], [110.6, -112.5, -73.3], [357.5, 128.9, -52.3], [49.0, 69.4, 56.8], [-17.1, -35.8, -5.8], [263.7, 9.6, 23.5], [52.7, 9.7, 2.7], [-43.4, 36.7, 41.0], [-64.2, -0.7, -1.5], [2.0, -76.4, 3.3], [13.5, 7.3, -0.1], [10.1, 36.8, 20.1], [-436.4, -61.6, 81.0]],
 "work": [[0.2], [13.5], [5.5], [21.1], [31.8], [33.2], [1.8], [2.6], [3.3], [9.4], [8.2], [6.3], [3.7], [15.5], [9.1], [3.5], [2.5], [3.0], [0.7], [4.8], [-1.2], [3.1], [0.0], [1.2], [44.9]]}

Sum of the work: 227.7 kcal/mol. Energy above the relaxed shape: 219.0 kcal/mol